Calculated geometry (gas phase, Å, at the energy minimum)

CN(C)COCn1cccn1, C7H13N3O:

24
C7H13N3O
C 0.644 2.671 -1.391
N 0.273 1.270 -1.294
C -0.335 0.789 -2.520
C -0.570 1.026 -0.155
O 0.176 1.050 1.051
C 1.077 -0.021 1.147
N 0.413 -1.281 1.378
C -0.145 -1.717 2.532
C -0.764 -2.913 2.251
C -0.527 -3.114 0.877
N 0.179 -2.122 0.348
H 1.077 2.996 -0.448
H -0.221 3.311 -1.619
H 1.385 2.799 -2.177
H -1.276 1.305 -2.760
H 0.355 0.947 -3.347
H -0.531 -0.278 -2.432
H -1.337 1.798 -0.019
H -1.052 0.055 -0.284
H 1.655 -0.135 0.233
H 1.717 0.199 1.997
H -0.058 -1.148 3.440
H -1.298 -3.548 2.934
H -0.835 -3.937 0.255

Rotational constants (GHz): 2.538, 0.630, 0.549

CN(c1cnncn1)[C@H]1CCC[C@H]2C[C@@H]21, C11H16N4:

31
C11H16N4
C -1.544 -1.409 -0.529
N -1.213 -0.084 -0.042
C -2.054 0.946 -0.290
C -3.319 0.751 -0.913
N -4.158 1.740 -1.120
N -3.818 2.983 -0.738
C -2.625 3.123 -0.182
N -1.708 2.184 0.063
C 0.157 0.167 0.403
C 0.597 -0.801 1.564
C 1.713 -1.825 1.213
C 2.993 -1.209 0.549
C 2.539 0.129 0.031
C 2.291 0.807 -1.291
C 1.211 -0.023 -0.651
H -2.508 -1.736 -0.142
H -1.569 -1.454 -1.620
H -0.791 -2.107 -0.175
H -3.651 -0.219 -1.252
H -2.367 4.133 0.107
H 0.167 1.189 0.769
H -0.272 -1.345 1.938
H 0.943 -0.184 2.394
H 1.303 -2.576 0.535
H 1.977 -2.361 2.125
H 3.802 -1.111 1.273
H 3.343 -1.864 -0.249
H 2.473 0.862 0.830
H 2.693 0.398 -2.208
H 2.257 1.886 -1.254
H 1.137 -0.991 -1.138

Rotational constants (GHz): 1.451, 0.339, 0.310

CN(c1cnncn1)[C@H]1CCC[C@@H]2C[C@@H]21, C11H16N4:

31
C11H16N4
C -0.623 -0.741 -1.983
N -0.753 -0.783 -0.538
C -1.310 -1.864 0.051
C -1.938 -2.890 -0.709
N -2.489 -3.940 -0.144
N -2.466 -4.057 1.195
C -1.874 -3.079 1.862
N -1.283 -1.984 1.379
C -0.016 0.202 0.258
C 1.482 -0.101 0.219
C 2.302 1.052 0.781
C 2.168 2.277 -0.118
C 0.728 2.651 -0.384
C -0.238 2.759 0.759
C -0.356 1.612 -0.210
H -1.598 -0.686 -2.468
H -0.089 -1.612 -2.366
H -0.062 0.149 -2.251
H -1.996 -2.857 -1.786
H -1.870 -3.192 2.938
H -0.367 0.071 1.278
H 1.787 -0.273 -0.818
H 1.662 -1.026 0.769
H 1.975 1.280 1.798
H 3.352 0.766 0.851
H 2.696 3.128 0.315
H 2.653 2.054 -1.072
H 0.583 3.358 -1.190
H 0.127 2.527 1.750
H -0.993 3.529 0.724
H -1.195 1.669 -0.889

Rotational constants (GHz): 1.515, 0.328, 0.314

CN(/C=C/C1CCC1)C[C@H]1CO1, C10H17NO:

29
C10H17NO
C 1.605 -1.290 -1.296
N 1.628 0.057 -0.766
C 0.720 0.344 0.244
C -0.091 -0.519 0.877
C -0.958 -0.121 2.016
C -2.463 -0.496 1.984
C -2.395 -0.735 3.507
C -0.868 -0.897 3.356
C 1.809 1.105 -1.754
C 0.675 1.224 -2.735
C 0.901 1.707 -4.095
O 0.706 0.314 -3.841
H 0.638 -1.552 -1.741
H 1.821 -1.994 -0.495
H 2.370 -1.380 -2.064
H 0.729 1.385 0.550
H -0.127 -1.560 0.576
H -0.856 0.949 2.212
H -3.162 0.245 1.601
H -2.606 -1.433 1.445
H -2.643 0.170 4.059
H -2.960 -1.568 3.919
H -0.600 -1.938 3.171
H -0.220 -0.496 4.133
H 1.924 2.053 -1.224
H 2.730 0.912 -2.308
H -0.313 1.347 -2.302
H 1.906 1.976 -4.397
H 0.097 2.191 -4.632

Rotational constants (GHz): 2.273, 0.347, 0.330